# Calculated geometry (isolated molecules, Å, at the energy minimum)

32
C15H14O3
H -3.715 -1.329 1.368
H 0.694 0.663 0.105
C 0.865 1.581 -0.439
H 0.912 -3.046 0.273
C 0.362 1.748 -1.725
C -0.256 -0.484 -1.853
H -2.507 -0.579 2.557
H 1.969 2.494 1.148
H 0.745 -0.867 -1.697
H 1.687 -0.247 3.472
C 1.308 -0.895 2.704
C 1.577 2.625 0.148
C 0.836 -2.329 1.071
O -0.362 0.780 -2.377
C -1.340 -1.205 -1.601
H -2.345 -0.813 -1.713
H 2.327 4.624 -0.064
H -3.051 -2.757 -0.291
H 0.145 3.041 -3.410
H 2.946 -1.986 1.783
O -1.207 -2.510 -1.207
C 1.255 3.974 -1.812
O -0.036 -0.868 2.516
C 1.895 -1.770 1.851
C 0.552 2.942 -2.414
C -2.696 -1.224 1.713
C -0.317 -1.752 1.514
C 1.776 3.820 -0.529
C -1.986 -2.809 -0.049
H -1.733 -3.838 0.199
C -1.703 -1.887 1.106
H 1.402 4.901 -2.348
SMILES: C=C(CO/C=C/Oc1ccccc1)c1ccco1

32
C15H14O3
C 0.289 -1.323 3.451
H 2.268 -1.211 2.595
H -2.328 1.994 1.691
C 0.757 -1.407 1.098
H 0.639 -1.245 4.471
H -1.786 -1.462 4.001
C -1.074 -1.446 3.188
H 0.314 2.259 2.329
H 0.968 0.924 -3.873
C -1.441 1.925 1.091
H 1.031 -2.805 -1.203
C -0.330 1.274 -2.217
O -1.635 1.641 -0.223
H -2.413 1.134 -2.554
C 1.352 -1.775 -1.123
H -0.943 -1.561 -0.205
O 1.719 -1.337 0.122
C -0.120 2.052 1.367
H 1.555 2.164 -2.745
C 0.563 1.827 0.133
H -1.319 0.818 -4.018
C -0.599 -1.522 0.819
H 1.198 -1.385 -3.179
H -2.564 -1.624 1.656
C 1.207 -1.305 2.412
O 1.898 0.287 -2.131
C 1.448 -0.997 -2.197
C -1.508 -1.543 1.873
C 1.047 1.204 -2.819
H 1.624 1.799 -0.037
C -0.399 1.584 -0.802
C -1.418 1.061 -2.969
SMILES: C=C(CO/C=C\Oc1ccccc1)c1ccco1

34
C11H21OP
H 2.787 1.158 3.199
H -2.866 -3.322 -2.705
H 2.156 -2.270 1.475
C -1.811 -0.855 -1.229
H -4.547 -0.751 -0.303
C 2.913 1.603 -0.219
H -4.378 0.804 -1.142
C 2.492 -1.247 1.575
C 1.008 2.123 1.310
H 3.793 0.979 -0.383
H 3.405 -1.084 2.128
H 3.235 2.645 -0.170
H 0.302 2.050 0.484
H -3.705 -3.037 -1.166
H 0.489 1.877 2.237
C 1.791 -0.245 1.036
C -3.631 -2.726 -2.210
C -4.533 -0.264 -1.280
H -4.584 -2.915 -2.703
H -0.348 -0.117 0.912
P -3.211 -0.942 -2.364
C 0.485 -0.584 0.377
C 2.223 1.215 1.097
H 4.142 0.914 2.089
H -1.901 -1.263 -0.228
H -5.501 -0.409 -1.759
H 3.454 2.518 2.285
H -0.584 0.114 -2.653
C -0.673 -0.286 -1.651
H 0.329 -1.665 0.384
H 2.245 1.482 -1.068
H 1.337 3.160 1.374
O 0.479 -0.116 -0.970
C 3.209 1.456 2.239
SMILES: C=C(CO/C=C/P(C)C)C(C)(C)C

34
C11H21OP
C -1.242 -1.231 -2.077
H 3.843 3.708 -0.090
H -3.751 -1.927 -1.124
H -4.043 -0.428 -0.230
H 4.376 1.014 -1.061
C 3.737 0.668 -0.249
C -1.661 0.780 -0.662
C 0.904 0.011 1.482
C -1.501 -1.480 0.405
H 0.114 -2.419 1.444
H -1.418 -2.298 -2.225
C 1.550 1.179 1.441
C -2.314 -1.837 1.405
H 3.354 -0.318 -0.505
P 2.318 1.826 -0.068
H -1.614 -0.704 -2.955
H 1.564 1.769 2.348
H -3.375 -1.637 1.392
H -1.926 -2.358 2.270
C -0.055 -1.892 0.502
H 2.478 4.014 0.979
C -3.470 -0.876 -1.041
H 4.321 0.600 0.669
H -2.148 1.171 0.231
H 0.212 -2.560 -0.315
O 0.868 -0.806 0.397
H -0.168 -1.057 -2.016
C 3.200 3.261 0.667
C -1.965 -0.716 -0.829
H 3.810 2.973 1.524
H -2.042 1.325 -1.527
H 0.396 -0.358 2.367
H -3.759 -0.370 -1.963
H -0.592 0.972 -0.587
SMILES: C=C(CO/C=C\P(C)C)C(C)(C)C

27
C9H15O2P
O -2.379 -1.382 2.354
H -0.570 -1.636 -1.875
H 1.005 2.533 -2.232
H 2.543 1.775 -2.693
H 0.900 2.226 1.650
H 2.544 3.338 -1.872
H -0.491 -1.278 3.331
C 1.026 0.151 -0.593
H 2.389 -1.274 0.172
H -3.306 -0.391 0.287
C -1.584 -1.558 0.017
C 1.052 2.636 0.653
C -1.438 -1.940 1.444
P 2.161 1.524 -0.306
H 0.041 0.341 -1.004
H -1.191 -2.980 1.635
O 0.725 -2.245 -0.373
C -0.586 -2.174 -0.924
C 1.412 -1.087 -0.255
H 1.520 3.615 0.758
C 2.042 2.372 -1.933
C -2.560 -0.756 -0.404
H -0.839 0.062 2.110
H -0.848 -3.213 -1.116
H 0.081 2.759 0.168
H -2.631 -0.465 -1.444
C -1.018 -0.953 2.443
SMILES: C=C(CO/C=C/P(C)C)[C@H]1CO1

27
C9H15O2P
H 1.132 -0.157 -2.693
C 0.635 -2.586 0.635
H -3.858 1.361 1.959
H 0.725 -3.121 1.572
H -1.327 0.366 -2.275
H -3.107 2.894 1.465
H 3.432 -0.173 -2.204
C 3.265 -0.980 -1.504
H 0.006 2.616 2.478
O 0.766 -3.404 -0.533
H 4.134 -1.449 -1.065
C -1.079 0.460 -1.223
H -0.607 3.249 0.932
P -1.508 1.020 1.456
C -0.247 2.359 1.449
C -1.922 0.945 -0.307
C 2.031 -1.378 -1.190
H 0.649 1.993 0.953
H 2.730 -2.959 0.121
C 0.830 -0.758 -1.833
C 1.819 -2.482 -0.224
H -2.826 2.234 3.088
H -2.900 1.261 -0.648
O 0.178 0.077 -0.872
H -0.128 -1.823 0.587
H 0.141 -1.540 -2.159
C -2.964 1.977 2.038
SMILES: C=C(CO/C=C\P(C)C)[C@H]1CO1